# Heats of reaction, calculated (gas phase, 298.15 K, machine-learned potential, ±0.03 eV)

| reaction | heat of reaction (eV) | ΔG (eV) |
| --- | --- | --- |
| C1CC2COSC2N1 + ClCl ⇌ ClC12NCCC1COS2 + Cl | -1.312 | -1.291 |
| C1CC2COSC2N1 + ClCl ⇌ ClC1CNC2SOCC12 + Cl | -1.324 | -1.302 |